Conformers, calculated (gas phase, atoms numbered as in the SMILES, hydrogens last, ±0.1 kcal/mol)

C[Si](C)(C)c1cc(CC(=O)O)n[nH]1

| conformer | shape | relative energy (kcal/mol) |
| --- | --- | --- |
| 1 | C1-Si2-C5-C6 -78°; C6-C7-C8-C9 -132°; C7-C8-C9-O10 147°; C8-C9-O11-H26 8°; hydrogen bond O11-H···N12 1.85 Å | 0.00 |
| 2 | C1-Si2-C5-C6 -123°; C6-C7-C8-C9 -59°; C7-C8-C9-O10 13°; C8-C9-O11-H26 -178° | 0.74 |
| 3 | C1-Si2-C5-C6 -49°; C6-C7-C8-C9 -49°; C7-C8-C9-O10 82°; C8-C9-O11-H26 177° | 0.81 |
| 4 | C1-Si2-C5-C6 -135°; C6-C7-C8-C9 -49°; C7-C8-C9-O10 63°; C8-C9-O11-H26 180° | 0.98 |
| 5 | C1-Si2-C5-C6 170°; C6-C7-C8-C9 -62°; C7-C8-C9-O10 -106°; C8-C9-O11-H26 -178° | 1.10 |

CCO/C(=C(/c1cccc2nscc12)[Si](C)(C)C)[C@H]1CCCCS1

| conformer | shape | relative energy (kcal/mol) |
| --- | --- | --- |
| 1 | C1-C2-O3-C4 -176°; C2-O3-C4-C5 123°; C4-C5-C6-C7 82°; C4-C5-Si15-C16 -61°; O3-C4-C19-C20 -39°; C4 on C19 equatorial | 0.00 |
| 2 | C1-C2-O3-C4 -175°; C2-O3-C4-C5 125°; C4-C5-C6-C7 -94°; C4-C5-Si15-C16 -60°; O3-C4-C19-C20 -42°; C4 on C19 equatorial | 0.46 |
| 3 | C1-C2-O3-C4 179°; C2-O3-C4-C5 -126°; C4-C5-C6-C7 -81°; C4-C5-Si15-C16 179°; O3-C4-C19-C20 132°; C4 on C19 equatorial | 1.40 |
| 4 | C1-C2-O3-C4 171°; C2-O3-C4-C5 82°; C4-C5-C6-C7 -103°; C4-C5-Si15-C16 -101°; O3-C4-C19-C20 -57°; C4 on C19 equatorial | 2.07 |
| 5 | C1-C2-O3-C4 170°; C2-O3-C4-C5 100°; C4-C5-C6-C7 101°; C4-C5-Si15-C16 145°; O3-C4-C19-C20 155°; C4 on C19 equatorial | 4.66 |